Distorted molecules, calculated positions (Å) and forces (eV/Å, ±0.009). Atoms in the order of the SMILES, hydrogens last

C[C@H](N)C(=O)NCCC(=O)O

Energy above the relaxed shape: 6.59 eV

atom	x (Å)	y (Å)	z (Å)	Fx (eV/Å)	Fy (eV/Å)	Fz (eV/Å)
C1	-2.58	-0.67	1.85	-1.54	4.70	-5.77
C2	-1.15	-0.65	1.73	1.16	-1.40	-2.60
N3	-0.56	0.44	2.26	2.87	4.13	3.08
C4	-0.78	-0.67	0.23	-2.36	-10.01	-3.78
O5	-0.92	-1.83	-0.52	0.34	3.84	3.80
N6	-0.43	0.32	-0.44	3.40	7.39	-1.20
C7	0.03	0.58	-1.96	-0.96	-9.58	2.26
C8	1.46	-0.02	-2.22	-5.86	0.63	15.54
C9	2.41	0.59	-1.40	4.98	10.01	3.01
O10	2.33	1.78	-0.78	-1.42	-5.53	-2.08
O11	3.70	0.22	-1.49	-0.62	-2.38	-0.83
H12	-2.89	-1.46	1.25	-1.19	-1.67	-0.89
H13	-3.01	0.41	1.20	1.06	-3.06	2.03
H14	-2.98	-0.65	2.75	-1.57	-0.03	4.18
H15	-0.80	-1.58	2.08	0.76	-1.43	0.57
H16	0.46	0.35	2.36	-0.92	0.03	-0.08
H17	-0.92	0.80	3.16	0.07	-0.53	-0.86
H18	-0.14	1.10	0.23	-0.60	-0.64	-1.48
H19	-0.69	-0.13	-2.53	1.00	1.77	0.79
H20	-0.10	1.54	-2.04	-0.34	5.11	-0.93
H21	1.65	-1.10	-1.67	-1.72	1.61	-1.03
H22	1.70	-0.28	-3.01	4.11	-3.38	-13.95
H23	4.29	0.80	-1.00	-0.65	0.41	0.21

CC(=O)C(=O)C(=O)CN

Energy above the relaxed shape: 2.76 eV

atom	x (Å)	y (Å)	z (Å)	Fx (eV/Å)	Fy (eV/Å)	Fz (eV/Å)
C1	-0.10	1.14	-2.13	1.58	-2.77	-3.24
C2	0.54	0.27	-1.07	6.50	10.21	-1.19
O3	1.65	0.79	-0.53	-4.45	-3.22	-1.66
C4	-0.01	-0.90	-0.68	0.08	-4.02	2.39
O5	-0.86	-1.46	-1.30	-1.54	-1.07	-0.94
C6	0.59	-1.41	0.62	0.35	-3.72	3.06
O7	0.99	-2.61	0.82	-1.33	4.75	-1.07
C8	0.30	-0.34	1.82	4.66	-7.49	1.96
N9	-0.76	0.39	1.53	-5.29	4.11	-0.04
H10	0.32	2.05	-2.56	0.89	-0.52	0.83
H11	-0.37	0.46	-3.04	1.11	0.75	1.20
H12	-1.07	1.36	-2.00	-3.82	0.93	1.72
H13	0.17	-1.04	2.77	0.45	1.16	-1.70
H14	1.26	0.13	1.96	0.11	0.82	-0.05
H15	-1.66	-0.09	1.82	1.57	1.28	-0.51
H16	-0.65	1.32	1.99	-0.86	-1.19	-0.76